**Electron affinities of radicals, computed (gas phase, 298.15 K, from a machine-learned potential, ±1.9 kJ/mol)**

radical,anion,electron affinity (kJ/mol)
[NH]CC1CCCCC1F,[NH-]CC1CCCCC1F,85.3
CC1CC(C[O])CO1,CC1CC(C[O-])CO1,198.3
CC(=O)[CH]CCOC=O,CC(=O)[CH-]CCOC=O,198.4
CNC(=O)[CH][SiH3],CNC(=O)[CH-][SiH3],200.2
[CH2]C(=O)CCCOC=O,[CH2-]C(=O)CCCOC=O,202.0
CCN1CC(F)[CH]C1=O,CCN1CC(F)[CH-]C1=O,207.5
N=C(N)C[CH]C(=O)O,N=C(N)C[CH-]C(=O)O,217.9
C[N]C(=O)C[SiH3],C[N-]C(=O)C[SiH3],275.1
N=C(N)CCC([O])=O,N=C(N)CCC(=O)[O-],381.4